# Calculated reaction energies (gas phase, 298.15 K, from a machine-learned potential, ±2 kJ/mol)

reaction	heat of reaction (kJ/mol)
C=CC1OCCCO1 + hydrogen bromide, Br = CC(Br)C1OCCCO1	-84.4
CC#CC(=O)O + hydrogen, [H][H] = CC=CC(=O)O	-190.9
CC(=O)C=C(C)CCl + hydrogen, [H][H] = CC(=O)CC(C)CCl	-122.3
SCN=CCC1CC1 + hydrogen, [H][H] = CCCCC=NCS	-148.8
N#CCOC(=O)NCO + methane, C = acetonitrile, CC#N + COC(=O)NCO	-12.0
CCOc1cnncn1 + chlorine, ClCl = CCOc1ncnnc1Cl + hydrogen chloride, Cl	-115.9
CC(=O)CC1COOC1 + methylamine, CN = CN=C(C)CC1COOC1 + water, O	5.0
C#Cc1[nH]ncc1F + hydrogen, [H][H] = C=Cc1[nH]ncc1F	-179.5